**Isomers (calculated, isolated molecules, 298.15 K, ±0.5 kcal/mol)**

C8H8ClNO:

| isomer | ΔH relative to the lowest isomer listed (kcal/mol) |
| --- | --- |
| O=N[C@H](CCl)c1ccccc1 | 2.5 |
| O=NCCc1ccc(Cl)cc1 | 1.6 |
| C[C@H](N=O)c1ccc(Cl)cc1 | 0.0 |

C9H11NO2:

| isomer | ΔH relative to the lowest isomer listed (kcal/mol) |
| --- | --- |
| COCc1cccc(C(N)=O)c1 | 11.3 |
| COC(=O)c1cccc(CN)c1 | 8.4 |
| NC(=O)c1cccc(CCO)c1 | 0.0 |